Calculated effects of one substituent (isolated molecules, 298.15 K, ±2 kJ/mol)

**Bond dissociation enthalpy**

| substituent | molecule | product | bond dissociation enthalpy (kJ/mol) |
| --- | --- | --- | --- |
| bromo | O=CN1CCN(Br)CC1 | O=CN1[CH]CN(Br)CC1 + [H] | 393.9 |
| isopropyl | CC(C)N1CCN(C=O)CC1 | CC(C)N1C[CH]N(C=O)CC1 + [H] | 393.9 |
| vinyl | C=CN1CCN(C=O)CC1 | C=CN1C[CH]N(C=O)CC1 + [H] | 394.2 |
| ethyl | CCN1CCN(C=O)CC1 | CCN1C[CH]N(C=O)CC1 + [H] | 394.3 |
| tert-butyl | CC(C)(C)N1CCN(C=O)CC1 | CC(C)(C)N1C[CH]N(C=O)CC1 + [H] | 394.3 |
| methoxy | CON1CCN(C=O)CC1 | CON1C[CH]N(C=O)CC1 + [H] | 394.7 |
| aminomethyl | NCN1CCN(C=O)CC1 | NCN1C[CH]N(C=O)CC1 + [H] | 394.9 |
| cyclopropyl | O=CN1CCN(C2CC2)CC1 | O=CN1[CH]CN(C2CC2)CC1 + [H] | 394.9 |
| benzyl | O=CN1CCN(Cc2ccccc2)CC1 | O=CN1[CH]CN(Cc2ccccc2)CC1 + [H] | 395.0 |
| methyl | CN1CCN(C=O)CC1 | CN1C[CH]N(C=O)CC1 + [H] | 395.0 |
| hydroxymethyl | O=CN1CCN(CO)CC1 | O=CN1[CH]CN(CO)CC1 + [H] | 395.0 |
| phenyl | O=CN1CCN(c2ccccc2)CC1 | O=CN1[CH]CN(c2ccccc2)CC1 + [H] | 395.3 |
| acetyl | CC(=O)N1CCN(C=O)CC1 | CC(=O)N1C[CH]N(C=O)CC1 + [H] | 395.3 |
| chloro | O=CN1CCN(Cl)CC1 | O=CN1[CH]CN(Cl)CC1 + [H] | 395.4 |
| carbamoyl | NC(=O)N1CCN(C=O)CC1 | NC(=O)N1C[CH]N(C=O)CC1 + [H] | 395.4 |
| nitro | O=CN1CCN([N+](=O)[O-])CC1 | O=CN1[CH]CN([N+](=O)[O-])CC1 + [H] | 395.5 |
| dimethylamino | CN(C)N1CCN(C=O)CC1 | CN(C)N1C[CH]N(C=O)CC1 + [H] | 395.7 |
| methoxycarbonyl | COC(=O)N1CCN(C=O)CC1 | COC(=O)N1C[CH]N(C=O)CC1 + [H] | 395.7 |
| carboxy | O=CN1CCN(C(=O)O)CC1 | O=CN1[CH]CN(C(=O)O)CC1 + [H] | 396.1 |
| H | O=CN1CCNCC1 | O=CN1[CH]CNCC1 + [H] | 396.2 |
| cyano | N#CN1CCN(C=O)CC1 | N#CN1C[CH]N(C=O)CC1 + [H] | 396.4 |
| methylthio | CSN1CCN(C=O)CC1 | CSN1C[CH]N(C=O)CC1 + [H] | 396.4 |
| ethynyl | C#CN1CCN(C=O)CC1 | C#CN1C[CH]N(C=O)CC1 + [H] | 396.8 |
| formyl | O=CN1CCN(C=O)CC1 | O=CN1[CH]CN(C=O)CC1 + [H] | 397.0 |
| acetoxy | CC(=O)ON1CCN(C=O)CC1 | CC(=O)ON1C[CH]N(C=O)CC1 + [H] | 397.1 |
| amino | NN1CCN(C=O)CC1 | NN1C[CH]N(C=O)CC1 + [H] | 397.3 |
| trifluoromethyl | O=CN1CCN(C(F)(F)F)CC1 | O=CN1[CH]CN(C(F)(F)F)CC1 + [H] | 397.4 |
| fluoro | O=CN1CCN(F)CC1 | O=CN1[CH]CN(F)CC1 + [H] | 397.8 |
| acetamido | CC(=O)NN1CCN(C=O)CC1 | CC(=O)NN1C[CH]N(C=O)CC1 + [H] | 398.6 |
| hydroxy | O=CN1CCN(O)CC1 | O=CN1[CH]CN(O)CC1 + [H] | 399.2 |
| methylsulfonyl | CS(=O)(=O)N1CCN(C=O)CC1 | CS(=O)(=O)N1C[CH]N(C=O)CC1 + [H] | 404.5 |
| mercapto | O=CN1CCN(S)CC1 | O=CN1[CH]CN(S)CC1 + [H] | 405.7 |

| substituent | molecule | product | bond dissociation enthalpy (kJ/mol) |
| --- | --- | --- | --- |
| trimethylsilyl | COC(O)(Cc1ccco1)[Si](C)(C)C | COC(O)([CH]c1ccco1)[Si](C)(C)C + [H] | 355.0 |
| aminomethyl | COC(O)(CN)Cc1ccco1 | COC(O)([CH]c1ccco1)CN + [H] | 358.2 |
| methoxycarbonyl | COC(=O)C(O)(Cc1ccco1)OC | COC(=O)C(O)([CH]c1ccco1)OC + [H] | 364.0 |
| chloro | COC(O)(Cl)Cc1ccco1 | COC(O)(Cl)[CH]c1ccco1 + [H] | 365.5 |
| hydroxymethyl | COC(O)(CO)Cc1ccco1 | COC(O)([CH]c1ccco1)CO + [H] | 370.4 |
| H | COC(O)Cc1ccco1 | COC(O)[CH]c1ccco1 + [H] | 371.7 |

**Loss of hydrogen from the alcohol**

| substituent | molecule | product | reaction enthalpy (kJ/mol) |
| --- | --- | --- | --- |
| isopropyl | CC(C)CC(O)CC(N)=O | CC(C)CC(=O)CC(N)=O + [H][H] | 61.9 |
| ethyl | CCCC(O)CC(N)=O | CCCC(=O)CC(N)=O + [H][H] | 63.1 |
| tert-butyl | CC(C)(C)CC(O)CC(N)=O | CC(C)(C)CC(=O)CC(N)=O + [H][H] | 63.4 |
| methyl | CCC(O)CC(N)=O | CCC(=O)CC(N)=O + [H][H] | 65.1 |
| benzyl | NC(=O)CC(O)CCc1ccccc1 | NC(=O)CC(=O)CCc1ccccc1 + [H][H] | 66.2 |
| H | CC(O)CC(N)=O | CC(=O)CC(N)=O + [H][H] | 66.8 |
| cyclopropyl | NC(=O)CC(O)CC1CC1 | NC(=O)CC(=O)CC1CC1 + [H][H] | 67.6 |
| phosphonooxy | NC(=O)CC(O)COP(=O)(O)O | NC(=O)CC(=O)COP(=O)(O)O + [H][H] | 69.6 |
| methylthio | CSCC(O)CC(N)=O | CSCC(=O)CC(N)=O + [H][H] | 70.1 |
| phenyl | NC(=O)CC(O)Cc1ccccc1 | NC(=O)CC(=O)Cc1ccccc1 + [H][H] | 72.0 |
| vinyl | C=CCC(O)CC(N)=O | C=CCC(=O)CC(N)=O + [H][H] | 72.1 |
| amino | NCC(O)CC(N)=O | NCC(=O)CC(N)=O + [H][H] | 72.3 |
| aminomethyl | NCCC(O)CC(N)=O | NCCC(=O)CC(N)=O + [H][H] | 72.7 |
| dimethylamino | CN(C)CC(O)CC(N)=O | CN(C)CC(=O)CC(N)=O + [H][H] | 76.7 |
| mercapto | NC(=O)CC(O)CS | NC(=O)CC(=O)CS + [H][H] | 77.1 |
| methoxy | COCC(O)CC(N)=O | COCC(=O)CC(N)=O + [H][H] | 79.0 |
| carbamoyl | NC(=O)CC(O)CC(N)=O | NC(=O)CC(=O)CC(N)=O + [H][H] | 79.1 |
| acetoxy | CC(=O)OCC(O)CC(N)=O | CC(=O)OCC(=O)CC(N)=O + [H][H] | 79.2 |
| acetyl | CC(=O)CC(O)CC(N)=O | CC(=O)CC(=O)CC(N)=O + [H][H] | 79.4 |
| ethynyl | C#CCC(O)CC(N)=O | C#CCC(=O)CC(N)=O + [H][H] | 79.7 |
| formyl | NC(=O)CC(O)CC=O | NC(=O)CC(=O)CC=O + [H][H] | 81.4 |
| azido | [N-]=[N+]=NCC(O)CC(N)=O | [N-]=[N+]=NCC(=O)CC(N)=O + [H][H] | 82.0 |
| methoxycarbonyl | COC(=O)CC(O)CC(N)=O | COC(=O)CC(=O)CC(N)=O + [H][H] | 82.8 |
| fluoro | NC(=O)CC(O)CF | NC(=O)CC(=O)CF + [H][H] | 83.2 |
| carboxy | NC(=O)CC(O)CC(=O)O | NC(=O)CC(=O)CC(=O)O + [H][H] | 83.3 |
| methylsulfonyl | CS(=O)(=O)CC(O)CC(N)=O | CS(=O)(=O)CC(=O)CC(N)=O + [H][H] | 83.5 |
| bromo | NC(=O)CC(O)CBr | NC(=O)CC(=O)CBr + [H][H] | 83.7 |
| peroxycarboxy | NC(=O)CC(O)CC(=O)OO | NC(=O)CC(=O)CC(=O)OO + [H][H] | 84.8 |
| trifluoromethyl | NC(=O)CC(O)CC(F)(F)F | NC(=O)CC(=O)CC(F)(F)F + [H][H] | 84.8 |
| nitroamino | NC(=O)CC(O)CN[N+](=O)[O-] | NC(=O)CC(=O)CN[N+](=O)[O-] + [H][H] | 85.2 |
| cyano | N#CCC(O)CC(N)=O | N#CCC(=O)CC(N)=O + [H][H] | 86.1 |
| acetamido | CC(=O)NCC(O)CC(N)=O | CC(=O)NCC(=O)CC(N)=O + [H][H] | 86.1 |
| chloro | NC(=O)CC(O)CCl | NC(=O)CC(=O)CCl + [H][H] | 88.5 |
| nitro | NC(=O)CC(O)C[N+](=O)[O-] | NC(=O)CC(=O)C[N+](=O)[O-] + [H][H] | 94.0 |